# Reaction energies (calculated, gas phase, 298.15 K, ±0.03 eV)

reaction	type	reaction enthalpy (eV)
COC(=O)C1CN(C=O)CCO1 + ClCl → COC(=O)C1CN(C=O)C(Cl)CO1 + Cl	chlorination of a saturated carbon	-1.320
COC(=O)C1CN(C=O)CCO1 + ClCl → COC(=O)C1CN(C=O)CC(Cl)O1 + Cl	chlorination of a saturated carbon	-1.348
COC(=O)C1CN(C=O)CCO1 + O → CO + O=CN1CCOC(C(=O)O)C1	hydrolysis of the C(=O)-O bond	0.194
COC(=O)C1CN(C=O)CCO1 + OO → COC(=O)C1CN(C(=O)O)CCO1 + O	oxidation of the C(=O)-H group with hydrogen peroxide	-3.543
COC(=O)C1CN(C=O)CCO1 + C → CC1CN(C=O)CCO1 + COC=O	exchange of groups with methane	0.173